Electron affinities of radicals (computed, isolated molecules, 298.15 K, ±3 kJ/mol)

radical,anion,electron affinity (kJ/mol)
C[CH]C(=O)C=CCN(C)C,C[CH-]C(=O)C=CCN(C)C,177.3
[CH2]C(=O)Nc1c[nH]c2cc(SC)ccc12,[CH2-]C(=O)Nc1c[nH]c2cc(SC)ccc12,177.9
CC(=O)[C]1CN1C(=O)O,CC(=O)[C-]1CN1C(=O)O,234.2
CSc1ccc2c([N]C(C)=O)c[nH]c2c1,CSc1ccc2c([N-]C(C)=O)c[nH]c2c1,236.4
[CH2]C(=O)C1CN1C(=O)O,[CH2-]C(=O)C1CN1C(=O)O,245.2
CSc1ccc2c(c1)[N]C=C2NC(C)=O,CSc1ccc2c(NC(C)=O)c[n-]c2c1,257.4
C#Cc1ccc2cc(S([CH2])(=O)=O)oc2c1,C#Cc1ccc2cc(S([CH2-])(=O)=O)oc2c1,267.9
[C]#Cc1ccc2cc(S(C)(=O)=O)oc2c1,[C-]#Cc1ccc2cc(S(C)(=O)=O)oc2c1,344.7
CC(=O)C1CN1C([O])=O,CC(=O)C1CN1C(=O)[O-],379.0